## Enthalpies of homolysis, computed (isolated molecules, 298.15 K, from a machine-learned potential, ±0.5 kcal/mol)

### CC(O)[SiH3]

bond,radicals formed,enthalpy of homolysis (kcal/mol)
C-C,methyl radical ([CH3]) + O[CH][SiH3],80.3
C-O,C[CH][SiH3] + hydroxyl radical ([OH]),87.6
C-Si,C[CH]O + [SiH3],76.1
C-H,[CH2]C(O)[SiH3] + hydrogen atom ([H]),99.0
C-H,C[C](O)[SiH3] + hydrogen atom ([H]),87.7
O-H,CC([O])[SiH3] + hydrogen atom ([H]),96.3
Si-H,CC(O)[SiH2] + hydrogen atom ([H]),92.2

### CC(O)c1ccc(F)cc1

bond,radicals formed,enthalpy of homolysis (kcal/mol)
C-C,methyl radical ([CH3]) + O[CH]c1ccc(F)cc1,76.0
C-O,C[CH]c1ccc(F)cc1 + hydroxyl radical ([OH]),83.8
C-C,C[CH]O + Fc1cc[c]cc1,99.9
C-F,CC(O)c1cc[c]cc1 + fluorine atom ([F]),126.6
C-H,[CH2]C(O)c1ccc(F)cc1 + hydrogen atom ([H]),103.2
C-H,C[C](O)c1ccc(F)cc1 + hydrogen atom ([H]),84.1
O-H,CC([O])c1ccc(F)cc1 + hydrogen atom ([H]),106.6
C-H,CC(O)c1[c]cc(F)cc1 + hydrogen atom ([H]),112.9
C-H,CC(O)c1c[c]c(F)cc1 + hydrogen atom ([H]),115.2

### CC(O)c1ccc(N)cc1

bond,radicals formed,enthalpy of homolysis (kcal/mol)
C-C,methyl radical ([CH3]) + Nc1ccc([CH]O)cc1,76.0
C-O,C[CH]c1ccc(N)cc1 + hydroxyl radical ([OH]),83.3
C-C,C[CH]O + Nc1cc[c]cc1,100.1
C-N,CC(O)c1cc[c]cc1 + amino radical ([NH2]),104.2
C-H,[CH2]C(O)c1ccc(N)cc1 + hydrogen atom ([H]),103.0
C-H,C[C](O)c1ccc(N)cc1 + hydrogen atom ([H]),84.2
O-H,CC([O])c1ccc(N)cc1 + hydrogen atom ([H]),106.7
C-H,CC(O)c1[c]cc(N)cc1 + hydrogen atom ([H]),112.5
C-H,CC(O)c1c[c]c(N)cc1 + hydrogen atom ([H]),113.0
N-H,CC(O)c1ccc([NH])cc1 + hydrogen atom ([H]),90.5

### CC(O)c1ccc([N+](=O)[O-])cc1

bond,radicals formed,enthalpy of homolysis (kcal/mol)
C-C,methyl radical ([CH3]) + O=[N+]([O-])c1ccc([CH]O)cc1,73.6
C-O,C[CH]c1ccc([N+](=O)[O-])cc1 + hydroxyl radical ([OH]),82.4
C-C,C[CH]O + O=[N+]([O-])c1cc[c]cc1,100.0
C-H,[CH2]C(O)c1ccc([N+](=O)[O-])cc1 + hydrogen atom ([H]),103.0
C-H,C[C](O)c1ccc([N+](=O)[O-])cc1 + hydrogen atom ([H]),81.1
O-H,CC([O])c1ccc([N+](=O)[O-])cc1 + hydrogen atom ([H]),106.7
C-H,CC(O)c1[c]cc([N+](=O)[O-])cc1 + hydrogen atom ([H]),113.3
C-H,CC(O)c1c[c]c([N+](=O)[O-])cc1 + hydrogen atom ([H]),115.3
C-N,CC(O)c1cc[c]cc1 + O=[N+][O-],73.9

### CC(O)c1ccccc1

bond,radicals formed,enthalpy of homolysis (kcal/mol)
C-C,methyl radical ([CH3]) + O[CH]c1ccccc1,75.7
C-O,C[CH]c1ccccc1 + hydroxyl radical ([OH]),83.7
C-C,C[CH]O + phenyl radical ([c]1ccccc1),99.1
C-H,[CH2]C(O)c1ccccc1 + hydrogen atom ([H]),103.3
C-H,C[C](O)c1ccccc1 + hydrogen atom ([H]),83.8
O-H,CC([O])c1ccccc1 + hydrogen atom ([H]),106.5
C-H,CC(O)c1[c]cccc1 + hydrogen atom ([H]),112.6
C-H,CC(O)c1c[c]ccc1 + hydrogen atom ([H]),112.6
C-H,CC(O)c1cc[c]cc1 + hydrogen atom ([H]),112.9

### CCC(O)CC(C)(C)C

bond,radicals formed,enthalpy of homolysis (kcal/mol)
C-C,methyl radical ([CH3]) + [CH2]C(O)CC(C)(C)C,89.9
C-C,ethyl radical ([CH2]C) + CC(C)(C)C[CH]O,84.3
C-O,CC[CH]CC(C)(C)C + hydroxyl radical ([OH]),93.7
C-C,CC[CH]O + [CH2]C(C)(C)C,85.1
C-C,[CH2]C(O)CC + tert-butyl radical (C[C](C)C),85.0
C-C,CCC(O)C[C](C)C + methyl radical ([CH3]),85.9
C-H,[CH2]CC(O)CC(C)(C)C + hydrogen atom ([H]),100.4
C-H,C[CH]C(O)CC(C)(C)C + hydrogen atom ([H]),99.0
C-H,CC[C](O)CC(C)(C)C + hydrogen atom ([H]),93.0
O-H,CCC([O])CC(C)(C)C + hydrogen atom ([H]),104.6
C-H,CCC(O)[CH]C(C)(C)C + hydrogen atom ([H]),98.4
C-H,[CH2]C(C)(C)CC(O)CC + hydrogen atom ([H]),102.3